## Tautomeric equilibria, calculated (gas phase, 298.15 K, ±0.4 kcal/mol)

tautomer A: tautomer B | ΔH (A to B) (kcal/mol) | ΔG (A to B) (kcal/mol)
COOCNC(C)=O: COOCN=C(C)O | 12.7 | 13.8
COOCNC(C)=O: C=C(O)NCOOC | 22.8 | 24.0
CC(=O)CCOP(=O)(O)O: CC(O)=CCOP(=O)(O)O | 9.4 | 9.5
CC(=O)CCOP(=O)(O)O: C=C(O)CCOP(=O)(O)O | 14.1 | 14.3
CC(=O)COP(=O)(O)O: C=C(O)COP(=O)(O)O | 12.6 | 13.5
CC(=O)COP(=O)(O)O: CC(O)=COP(=O)(O)O | 11.8 | 11.2